**Bond strengths (calculated, gas phase, 298.15 K, ±0.02 eV)**

**CSC=C=CC(C)(C)C**

bond	radicals formed	bond dissociation enthalpy (eV)
C-S	C[S] + [CH]=C=CC(C)(C)C	2.823
C-S	[CH3] (methyl radical) + CC(C)(C)C=C=C[S]	2.957
C-C	[CH]=C=CSC + C[C](C)C (tert-butyl radical)	3.188
C-C	CSC=C=C[C](C)C + [CH3] (methyl radical)	3.203
C-H	CSC=C=[C]C(C)(C)C + [H] (hydrogen atom)	3.677
C-H	CS[C]=C=CC(C)(C)C + [H] (hydrogen atom)	3.861
C-H	[CH2]SC=C=CC(C)(C)C + [H] (hydrogen atom)	4.076
C-H	[CH2]C(C)(C)C=C=CSC + [H] (hydrogen atom)	4.433

**CSC=C=CCCl**

bond	radicals formed	bond dissociation enthalpy (eV)
C-S	C[S] + [CH]=C=CCCl	2.808
C-S	[CH3] (methyl radical) + [S]C=C=CCCl	3.032
C-Cl	[CH2]C=C=CSC + [Cl] (chlorine atom)	3.072
C-C	[CH]=C=CSC + [CH2]Cl	3.200
C-H	CSC=C=[C]CCl + [H] (hydrogen atom)	3.735
C-H	CSC=C=C[CH]Cl + [H] (hydrogen atom)	3.738
C-H	CS[C]=C=CCCl + [H] (hydrogen atom)	3.821
C-H	[CH2]SC=C=CCCl + [H] (hydrogen atom)	4.109

**CSC=C=CO**

bond	radicals formed	bond dissociation enthalpy (eV)
C-S	C[S] + [CH]=C=CO	2.729
C-S	[CH3] (methyl radical) + OC=C=C[S]	3.107
C-O	[CH]=C=CSC + [OH] (hydroxyl radical)	3.531
O-H	CSC=C=C[O] + [H] (hydrogen atom)	3.706
C-H	CS[C]=C=CO + [H] (hydrogen atom)	3.760
C-H	CSC=C=[C]O + [H] (hydrogen atom)	4.085
C-H	[CH2]SC=C=CO + [H] (hydrogen atom)	4.093

**ClCC=C=CC1CO1**

bond	radicals formed	bond dissociation enthalpy (eV)
C-Cl	[Cl] (chlorine atom) + [CH2]C=C=CC1CO1	3.080
C-C	[CH2]Cl + [CH]=C=CC1CO1	3.314
C-C	[CH]=C=CCCl + [CH]1CO1	3.724
C-H	Cl[CH]C=C=CC1CO1 + [H] (hydrogen atom)	3.757
C-H	ClC[C]=C=CC1CO1 + [H] (hydrogen atom)	3.867
C-H	ClCC=C=[C]C1CO1 + [H] (hydrogen atom)	3.897
C-H	ClCC=C=C[C]1CO1 + [H] (hydrogen atom)	4.193
C-H	ClCC=C=CC1[CH]O1 + [H] (hydrogen atom)	4.497